Calculated tautomeric equilibria (gas phase, 298.15 K, machine-learned potential, ±0.04 eV):

{"tautomer_a": "CC(C)(CC=O)c1cc(Cl)ccc1S(=O)(=O)Nc1ccccc1", "tautomer_b": "CC(C)(C=CO)c1cc(Cl)ccc1S(=O)(=O)Nc1ccccc1", "delta_h_a_to_b_ev": 0.293, "delta_g_a_to_b_ev": 0.297}
{"tautomer_a": "CC(C)(CCC(=O)C1NCCCO1)c1ccccn1", "tautomer_b": "CC(C)(CCC(O)=C1NCCCO1)c1ccccn1", "delta_h_a_to_b_ev": 0.347, "delta_g_a_to_b_ev": 0.357}
{"tautomer_a": "CC(C)(CCC(=O)C1NCCCO1)c1ccccn1", "tautomer_b": "CC(C)(CC=C(O)C1NCCCO1)c1ccccn1", "delta_h_a_to_b_ev": 0.238, "delta_g_a_to_b_ev": 0.278}
{"tautomer_a": "CC(C)(CCOC1CCCC(C=O)C1)NN", "tautomer_b": "CC(C)(CCOC1CCCC(=CO)C1)NN", "delta_h_a_to_b_ev": 0.455, "delta_g_a_to_b_ev": 0.420}
{"tautomer_a": "CC(C)(CS(N)(=O)=O)c1nn[nH]n1", "tautomer_b": "CC(C)(CS(N)(=O)=O)c1nnn[nH]1", "delta_h_a_to_b_ev": -0.072, "delta_g_a_to_b_ev": -0.054}